Isomers (computed, isolated molecules, 298.15 K)

C13H17NO4S (±3 kJ/mol)

{"isomer": "O=C(O)[C@@H]1CC[C@H](S(=O)(=O)Nc2ccccc2)CC1", "delta_h_relative_to_the_lowest_isomer_listed_kj_per_mol": 0}
{"isomer": "CCO/C=C/c1ncc(C[C@H]2C[C@@H]3O[C@@H]3OCS2)o1", "delta_h_relative_to_the_lowest_isomer_listed_kj_per_mol": 328}

C8H13NO4 (±1 kJ/mol)

{"isomer": "COC(=O)C/C(=N/CC(C)=O)OC", "delta_h_relative_to_the_lowest_isomer_listed_kj_per_mol": 18}
{"isomer": "COC(=O)C/C(=N\\CC(C)=O)OC", "delta_h_relative_to_the_lowest_isomer_listed_kj_per_mol": 0}